**Isomers, calculated (isolated molecules, 298.15 K)**

C8H12N2 (±0.009 eV):

isomer	enthalpy above the lowest of these (eV)
N#CC[C@H]1C=CCC[C@H]1N	0.057
N#CC[C@H]1C=CCC[C@@H]1N	0.000

C9H15O3P (±0.01 eV):

isomer	enthalpy above the lowest of these (eV)
CC(=O)CC(=O)/C=C\[C@H](O)P(C)C	0.069
CC(=O)CC(=O)/C=C/[C@H](O)P(C)C	0.000

C11H12O (±0.02 eV):

isomer	enthalpy above the lowest of these (eV)
C#CC[C@@H]1C=C[C@@H]([C@H]2CO2)C=C1	1.588
C#C[C@@H]1C=C[C@H](CC(C)=O)C=C1	0.398
C#CC[C@@H]1C=C[C@@H](C(C)=O)C=C1	0.354
O[C@H]1[C@H]2[C@H](Cc3ccccc3)[C@@H]12	0.000